**Calculated geometry (gas phase, Å, at the energy minimum)**

29
C9H17NO2
H -1.944 0.984 1.819
C -1.444 -1.715 1.688
H -0.873 1.331 3.287
H 2.964 2.021 -1.028
C 1.221 1.808 0.029
O 1.655 -1.422 -0.096
C 0.452 -1.441 0.002
C -0.308 -2.379 0.907
H -0.254 -1.013 3.409
H -0.736 -0.921 -3.281
C -0.687 0.107 -2.926
H -1.967 -2.496 2.243
H -0.736 1.931 -0.872
H 1.136 2.841 0.372
H 0.894 1.183 0.860
C 0.204 0.211 -1.707
C 0.274 1.622 -1.156
O -0.379 -0.666 -0.709
H 0.420 -2.831 1.577
N 2.627 1.522 -0.216
C -1.269 0.615 2.582
H -2.157 -1.269 0.996
H 1.203 -0.160 -1.929
H -0.713 -3.170 0.273
H -0.295 0.732 -3.727
H -1.696 0.442 -2.688
H 2.756 0.531 -0.378
C -0.941 -0.675 2.640
H 0.592 2.278 -1.972

Structure: C=CCCC(=O)O[C@@H](C)CCN

43
C17H22O3S
O -1.045 2.837 1.119
H 4.546 -0.765 3.336
H 0.604 2.142 2.171
C -2.640 -0.036 -2.071
C -1.571 2.256 -2.190
O -2.480 -1.265 -1.478
H -1.296 2.932 -1.381
C -0.833 0.125 -0.749
H 2.019 -3.513 3.392
C 0.305 0.415 0.023
C -1.690 0.854 -1.679
H 1.987 1.732 0.157
H 4.181 -2.347 4.031
C 3.739 -1.431 3.638
C 0.841 -0.619 0.816
C 0.837 -3.048 1.665
H -2.541 2.586 -2.564
H 3.393 -2.278 1.693
H 0.014 -3.695 1.972
H 0.433 2.080 -2.995
H 0.808 3.613 1.215
H 1.023 -2.070 3.584
S 2.258 -0.182 1.792
C 0.355 2.623 1.222
H -1.020 0.666 -4.141
H -1.332 -3.150 0.114
C 0.266 -1.907 0.855
C -1.382 -1.158 -0.682
C -3.804 0.070 -2.983
H -3.846 1.058 -3.430
C -0.868 -2.173 0.094
H 1.478 -3.653 1.015
H -1.474 1.978 1.173
H 3.175 -0.947 4.435
O -0.949 1.574 -4.449
C 2.824 -1.764 2.471
H -3.732 -0.665 -3.784
H -0.523 3.388 -3.696
C 0.901 1.796 0.059
C 1.645 -2.624 2.877
H -4.731 -0.117 -2.441
H 0.692 2.321 -0.870
C -0.568 2.363 -3.335

Structure: Cc1oc2cc3c(c(CCO)c2c1CCO)S[C@@H](C)CC3

18
C5H10ClNO
H -1.840 -1.740 -1.096
C 0.514 -0.016 1.493
H 0.775 -1.080 1.522
Cl -0.488 2.077 0.082
H 1.568 0.589 3.344
H 1.381 0.707 -0.334
H 0.903 0.130 -2.456
C -1.535 -0.935 -0.431
N -0.196 -0.510 -0.803
H -1.546 -1.314 0.587
H -0.425 -0.982 -2.816
C 0.407 0.426 0.052
C -0.122 -0.134 -2.205
O 2.467 1.365 1.728
H -2.259 -0.116 -0.511
H -0.770 0.719 -2.433
C 1.596 0.714 2.248
H -0.428 0.100 2.028

Structure: CN(C)[C@@H](Cl)CC=O

30
C14H12O3S
H 2.235 1.280 -3.615
O 2.328 -0.491 1.484
H 4.738 0.375 1.241
C -3.050 -1.142 1.428
H -2.963 2.707 0.933
C 0.208 -0.738 -0.348
C -0.873 -1.322 0.267
H 4.408 0.638 -0.491
H 1.976 -0.317 -2.900
C -1.917 0.852 0.582
H 0.581 0.672 -3.421
C 1.286 -1.682 -0.750
S 1.535 1.535 -1.386
H 5.052 -0.912 0.046
C -0.826 1.429 -0.110
O 2.603 -1.273 -0.623
C -2.990 1.634 1.074
C -4.076 -0.362 1.896
C -4.044 1.039 1.717
C 1.575 0.690 -2.983
C 3.007 -0.591 0.505
C -1.949 -0.552 0.761
H -4.859 1.642 2.091
H -3.067 -2.216 1.562
H -0.827 2.494 -0.300
O 1.079 -2.764 -1.216
H -4.914 -0.817 2.404
C 0.226 0.672 -0.566
C 4.400 -0.086 0.320
H -0.880 -2.395 0.401

Structure: CSc1cc2ccccc2cc1C(=O)OC(C)=O

27
C10H16O
H -2.348 1.187 2.814
C -0.954 -0.163 1.994
H -1.234 0.535 -4.511
H -1.539 2.661 -3.596
H -0.773 1.926 2.196
H -0.136 -1.490 -1.672
H -1.209 2.994 -1.806
C -1.232 2.291 -2.628
H 3.308 -1.918 2.612
H 0.881 0.503 1.120
C 0.400 -0.436 1.415
C 2.698 -1.397 1.876
H 2.678 -1.992 0.965
C -0.479 0.533 -1.134
H 1.316 -0.584 3.323
H -1.628 -0.778 -3.397
C 1.290 -1.171 2.404
H 3.183 -0.448 1.649
C -0.124 -0.739 -0.895
O 0.297 -1.287 0.270
C -0.927 0.034 -3.596
C -0.891 1.006 -2.452
H -1.578 -1.037 2.149
H 0.054 -0.414 -3.762
H -0.485 1.262 -0.338
C -1.382 1.045 2.353
H 0.814 -2.124 2.646

Structure: C=C[C@@H](CC)O/C=C/C(=C)C

27
C10H14O3
H -0.349 -2.863 -0.324
H 2.428 0.911 3.897
O 0.982 0.186 2.600
H 1.455 -0.833 0.876
H -1.337 2.481 2.466
C -0.468 1.878 2.659
H -1.890 0.265 0.934
H 0.733 -1.701 -2.364
C -0.937 -0.213 1.163
H 0.853 1.618 -4.011
C 1.483 1.139 3.441
C 0.879 0.665 -3.502
O -1.206 -2.542 -0.625
H 0.780 3.077 4.109
C -0.278 -1.317 -2.503
C -0.970 -1.245 -1.140
H -0.834 -2.042 -3.099
H -1.952 -0.782 -1.258
C 0.638 2.191 3.517
C -0.164 -0.426 -0.138
C -0.217 0.656 2.128
H -1.151 -1.187 1.604
O 1.033 -1.165 0.078
C -0.238 0.003 -3.206
H 0.072 0.547 -0.582
H -1.195 0.437 -3.477
H 1.850 0.263 -3.242

Structure: C=CC[C@@H](O)[C@H](O)Cc1ccco1